Conformers (calculated, gas phase, atoms numbered as in the SMILES, hydrogens last, machine-learned potential, ±0.4 kJ/mol)

**NC[C@@H](OC(F)F)[C@](F)(NO)c1nnccc1O**

| conformer | shape | energy above the lowest (kJ/mol) |
| --- | --- | --- |
| 1 | H19-N1-C2-C3 -84°; N1-C2-C3-O4 55°; C2-C3-O4-C5 -107°; C3-O4-C5-F6 155°; C2-C3-C8-F9 -56° | 0.0 |
| 2 | H19-N1-C2-C3 -96°; N1-C2-C3-O4 57°; C2-C3-O4-C5 -102°; C3-O4-C5-F6 165°; C2-C3-C8-F9 -44° | 4.3 |
| 3 | H19-N1-C2-C3 173°; N1-C2-C3-O4 65°; C2-C3-O4-C5 -120°; C3-O4-C5-F6 104°; C2-C3-C8-F9 47°; hydrogen bond O11-H···O4 1.97 Å | 6.6 |
| 4 | H19-N1-C2-C3 58°; N1-C2-C3-O4 60°; C2-C3-O4-C5 -124°; C3-O4-C5-F6 -62°; C2-C3-C8-F9 170° | 12.4 |
| 5 | H19-N1-C2-C3 -81°; N1-C2-C3-O4 56°; C2-C3-O4-C5 -113°; C3-O4-C5-F6 159°; C2-C3-C8-F9 172° | 12.8 |

**O=[N+]([O-])COC(=S)Cc1ccc(Cl)cc1**

| conformer | shape | energy above the lowest (kJ/mol) |
| --- | --- | --- |
| 1 | O1-N2-C4-O5 178°; N2-C4-O5-C6 -80°; C4-O5-C6-S7 -1°; O5-C6-C8-C9 70°; C6-C8-C9-C10 81° | 0.0 |
| 2 | O1-N2-C4-O5 179°; N2-C4-O5-C6 -78°; C4-O5-C6-S7 -5°; O5-C6-C8-C9 -77°; C6-C8-C9-C10 97° | 0.7 |
| 3 | O1-N2-C4-O5 3°; N2-C4-O5-C6 78°; C4-O5-C6-S7 4°; O5-C6-C8-C9 74°; C6-C8-C9-C10 76° | 0.8 |
| 4 | O1-N2-C4-O5 15°; N2-C4-O5-C6 -167°; C4-O5-C6-S7 -5°; O5-C6-C8-C9 -78°; C6-C8-C9-C10 -101° | 9.1 |

**CC(C)C/C=C\S(C)(=O)=O**

| conformer | shape | energy above the lowest (kJ/mol) |
| --- | --- | --- |
| 1 | C1-C2-C4-C5 174°; C2-C4-C5-C6 121°; C5-C6-S7-C8 79° | 0.0 |
| 2 | C1-C2-C4-C5 -177°; C2-C4-C5-C6 97°; C5-C6-S7-C8 87° | 1.1 |
| 3 | C1-C2-C4-C5 66°; C2-C4-C5-C6 -117°; C5-C6-S7-C8 104° | 1.1 |
| 4 | C1-C2-C4-C5 -62°; C2-C4-C5-C6 118°; C5-C6-S7-C8 80° | 3.3 |
| 5 | C1-C2-C4-C5 -59°; C2-C4-C5-C6 -83°; C5-C6-S7-C8 108° | 4.1 |

**CN(/C=C/[C@@H]1CO1)CS**

| conformer | shape | energy above the lowest (kJ/mol) |
| --- | --- | --- |
| 1 | C1-N2-C3-C4 -154°; C3-C4-C5-C6 -161°; C1-N2-C8-S9 69°; N2-C8-S9-H20 64° | 0.0 |
| 2 | C1-N2-C3-C4 -7°; C3-C4-C5-C6 67°; C1-N2-C8-S9 -65°; N2-C8-S9-H20 -67° | 0.1 |
| 3 | C1-N2-C3-C4 -153°; C3-C4-C5-C6 68°; C1-N2-C8-S9 69°; N2-C8-S9-H20 62° | 2.6 |
| 4 | C1-N2-C3-C4 155°; C3-C4-C5-C6 73°; C1-N2-C8-S9 -70°; N2-C8-S9-H20 -63° | 3.1 |
| 5 | C1-N2-C3-C4 8°; C3-C4-C5-C6 72°; C1-N2-C8-S9 70°; N2-C8-S9-H20 -163° | 9.8 |

**CCNCSC**

| conformer | shape | energy above the lowest (kJ/mol) |
| --- | --- | --- |
| 1 | C1-C2-N3-C4 -179°; C2-N3-C4-S5 59°; N3-C4-S5-C6 66° | 0.0 |
| 2 | C1-C2-N3-C4 -177°; C2-N3-C4-S5 177°; N3-C4-S5-C6 64° | 3.1 |
| 3 | C1-C2-N3-C4 176°; C2-N3-C4-S5 77°; N3-C4-S5-C6 63° | 3.4 |
| 4 | C1-C2-N3-C4 76°; C2-N3-C4-S5 175°; N3-C4-S5-C6 67° | 6.5 |
| 5 | C1-C2-N3-C4 -66°; C2-N3-C4-S5 -74°; N3-C4-S5-C6 -63° | 7.5 |

**N[C@@H]1C=C(c2ccccc2)C1**

| conformer | shape | energy above the lowest (kJ/mol) |
| --- | --- | --- |
| 1 | H12-N1-C2-C3 55°; C3-C4-C5-C6 0° | 0.0 |
| 2 | H12-N1-C2-C3 176°; C3-C4-C5-C6 0° | 6.2 |